Relaxed molecules: calculated positions (Å); atoms in the order of the SMILES, hydrogens last

O=C(O)C[C@@H]1N[C@H]1Cl

atom x y z
O1 1.722 1.210 -1.002
C2 1.185 1.358 0.062
O3 1.342 2.464 0.816
C4 0.289 0.354 0.737
C5 -0.111 -0.737 -0.206
N6 -1.289 -0.446 -1.047
C7 -1.372 -1.476 -0.034
Cl8 -1.422 -3.160 -0.527
H9 1.939 3.044 0.327
H10 -0.587 0.872 1.125
H11 0.833 -0.047 1.596
H12 0.695 -1.288 -0.669
H13 -1.178 -0.862 -1.965
H14 -2.046 -1.288 0.787

Double bond: O1=C2

Angles: O1–C2–O3 123°, O1–C2–C4 126°, O3–C2–C4 111°, C2–C4–C5 111°, C4–C5–N6 115°, C4–C5–C7 121°, N6–C5–C7 59°, C5–N6–C7 60°, C5–C7–N6 61°, C5–C7–Cl8 118°, N6–C7–Cl8 119°

CC#CCOC(=O)O

atom x y z
C1 1.471 -1.316 -2.242
C2 1.102 -0.811 -0.923
C3 0.791 -0.391 0.162
C4 0.419 0.129 1.472
O5 -0.367 1.329 1.365
C6 -1.653 1.117 1.103
O7 -2.201 0.052 1.017
O8 -2.251 2.305 0.961
H9 0.739 -2.038 -2.597
H10 1.524 -0.500 -2.959
H11 2.443 -1.802 -2.206
H12 -0.140 -0.614 2.037
H13 1.299 0.431 2.031
H14 -3.175 2.111 0.778

Double bond: C6=O7
Triple bond: C2#C3

Angles: C1–C2–C3 180°, C2–C3–C4 179°, C3–C4–O5 112°, C4–O5–C6 114°, O5–C6–O7 127°, O5–C6–O8 108°, O7–C6–O8 125°